# Reaction energies (calculated, isolated molecules, 298.15 K, ±3 kJ/mol)

reaction	type	ΔH (kJ/mol)	ΔG (kJ/mol)
C=CCCC(C=C)OC + 1,3-butadiene, C=CC=C ⇌ C=CCCC(OC)C1CC=CCC1	Diels-Alder reaction with 1,3-butadiene	-160.5	-98.0
C=CCCC(C=C)OC + hydrogen bromide, Br ⇌ C=CCCC(OC)C(C)Br	addition of hydrogen bromide to the C=C bond	-75.6	-27.9
C=CCCC(C=C)OC(C)=O + 1,3-butadiene, C=CC=C ⇌ C=CCCC(OC(C)=O)C1CC=CCC1	Diels-Alder reaction with 1,3-butadiene	-168.5	-104.5
C=CCCC(C=C)OC(C)=O + 1,3-butadiene, C=CC=C ⇌ C=CC(CCC1CC=CCC1)OC(C)=O	Diels-Alder reaction with 1,3-butadiene	-163.1	-100.5
C=CCCC(C=C)S(C)(=O)=O + methane, C ⇌ C=CC(C)S(C)(=O)=O + 1-butene, C=CCC	exchange of groups with methane	12.3	0.0
C=CCCC(C=C)S(C)(=O)=O + bromine, BrBr ⇌ C=CC(CCC(Br)CBr)S(C)(=O)=O	addition of bromine to the C=C bond	-123.6	-75.9
C=CCCC(C=C)[N+](=O)[O-] + methane, C ⇌ ethylene, C=C + C=CC(CCC)[N+](=O)[O-]	exchange of groups with methane	22.4	17.2
C=CCCC(C=C)[N+](=O)[O-] + water, O ⇌ C=CCCC(CCO)[N+](=O)[O-]	addition of water to the C=C bond	-43.5	2.8
C=CCCC(C=C)[Si](C)(C)C + chlorine, ClCl ⇌ C=CCCC(C=C)[Si](C)(C)CCl + hydrogen chloride, Cl	chlorination of a saturated carbon	-106.1	-100.4
C=CCCC(C=C)[Si](C)(C)C + bromine, BrBr ⇌ C=CCCC(C(Br)CBr)[Si](C)(C)C	addition of bromine to the C=C bond	-116.8	-63.4
C=CCCC(C=C)c1ccc(C(F)(F)F)cc1 + hydrogen chloride, Cl ⇌ C=CCCC(c1ccc(C(F)(F)F)cc1)C(C)Cl	addition of hydrogen chloride to the C=C bond	-75.3	-29.5
C=CCCC(C=C)c1ccc(C(F)(F)F)cc1 + hydrogen bromide, Br ⇌ C=CC(CCCCBr)c1ccc(C(F)(F)F)cc1	addition of hydrogen bromide to the C=C bond	-67.5	-21.1
C=CCCC(C=C)c1ccc(C)cc1 + nitric acid, O[N+](=O)[O-] ⇌ C=CCCC(C=C)c1ccc(C)cc1[N+](=O)[O-] + water, O	nitration of the aromatic ring with nitric acid	-114.6	-108.1
C=CCCC(C=C)c1ccc(C)cc1 + hydrogen, [H][H] ⇌ C=CC(CCCC)c1ccc(C)cc1	hydrogenation of the C=C bond	-123.4	-88.2
C=CCCC(C=C)c1ccc(Cl)cc1 + hydrogen bromide, Br ⇌ C=CCCC(c1ccc(Cl)cc1)C(C)Br	addition of hydrogen bromide to the C=C bond	-83.4	-37.1
C=CCCC(C=C)c1ccc(Cl)cc1 + methane, C ⇌ C=CCCC + C=CCc1ccc(Cl)cc1	exchange of groups with methane	19.1	5.3